## Deprotonation enthalpies of c1cc(C2CC2)c2[nH]c(C3CC3)cc2c1 (calculated, isolated molecules, 298.15 K, ±3 kJ/mol)

ion formed: atom, deprotonation enthalpy (kJ/mol)
c1cc(C2CC2)c2[n-]c(C3CC3)cc2c1: N, 1452